Bond dissociation enthalpy by substituent (computed, gas phase, 298.15 K, ±2 kJ/mol):

substituent: molecule | product | bond dissociation enthalpy (kJ/mol)
nitro: C#CC(O)C(=O)C[N+](=O)[O-] | C#C[C](O)C(=O)C[N+](=O)[O-] + [H] | 299
isopropenyl: C#CC(O)C(=O)CC(=C)C | C#C[C](O)C(=O)CC(=C)C + [H] | 303
benzyl: C#CC(O)C(=O)CCc1ccccc1 | C#C[C](O)C(=O)CCc1ccccc1 + [H] | 303
4-fluorophenyl: C#CC(O)C(=O)Cc1ccc(F)cc1 | C#C[C](O)C(=O)Cc1ccc(F)cc1 + [H] | 304
H: C#CC(O)C(C)=O | C#C[C](O)C(C)=O + [H] | 304
propynyl: C#CC(O)C(=O)CC#CC | C#C[C](O)C(=O)CC#CC + [H] | 307

aminomethyl: NCc1cc2cccc(O)c2[nH]1 | NCc1cc2cc[c]c(O)c2[nH]1 + [H] | 476
tert-butyl: CC(C)(C)c1cc2cccc(O)c2[nH]1 | CC(C)(C)c1cc2cc[c]c(O)c2[nH]1 + [H] | 476
isopropyl: CC(C)c1cc2cccc(O)c2[nH]1 | CC(C)c1cc2cc[c]c(O)c2[nH]1 + [H] | 476
cyclopropyl: Oc1cccc2cc(C3CC3)[nH]c12 | Oc1[c]ccc2cc(C3CC3)[nH]c12 + [H] | 476
benzyl: Oc1cccc2cc(Cc3ccccc3)[nH]c12 | Oc1[c]ccc2cc(Cc3ccccc3)[nH]c12 + [H] | 476
vinyl: C=Cc1cc2cccc(O)c2[nH]1 | C=Cc1cc2cc[c]c(O)c2[nH]1 + [H] | 476
ethyl: CCc1cc2cccc(O)c2[nH]1 | CCc1cc2cc[c]c(O)c2[nH]1 + [H] | 476
methylthio: CSc1cc2cccc(O)c2[nH]1 | CSc1cc2cc[c]c(O)c2[nH]1 + [H] | 476
hydroxymethyl: OCc1cc2cccc(O)c2[nH]1 | OCc1cc2cc[c]c(O)c2[nH]1 + [H] | 476
dimethylamino: CN(C)c1cc2cccc(O)c2[nH]1 | CN(C)c1cc2cc[c]c(O)c2[nH]1 + [H] | 476
methyl: Cc1cc2cccc(O)c2[nH]1 | Cc1cc2cc[c]c(O)c2[nH]1 + [H] | 476
H: Oc1cccc2cc[nH]c12 | Oc1[c]ccc2cc[nH]c12 + [H] | 476
phenyl: Oc1cccc2cc(-c3ccccc3)[nH]c12 | Oc1[c]ccc2cc(-c3ccccc3)[nH]c12 + [H] | 476
mercapto: Oc1cccc2cc(S)[nH]c12 | Oc1[c]ccc2cc(S)[nH]c12 + [H] | 476
methoxycarbonyl: COC(=O)c1cc2cccc(O)c2[nH]1 | COC(=O)c1cc2cc[c]c(O)c2[nH]1 + [H] | 476
acetyl: CC(=O)c1cc2cccc(O)c2[nH]1 | CC(=O)c1cc2cc[c]c(O)c2[nH]1 + [H] | 476
ethynyl: C#Cc1cc2cccc(O)c2[nH]1 | C#Cc1cc2cc[c]c(O)c2[nH]1 + [H] | 476
formyl: O=Cc1cc2cccc(O)c2[nH]1 | O=Cc1cc2cc[c]c(O)c2[nH]1 + [H] | 476
carboxy: O=C(O)c1cc2cccc(O)c2[nH]1 | O=C(O)c1cc2cc[c]c(O)c2[nH]1 + [H] | 476
amino: Nc1cc2cccc(O)c2[nH]1 | Nc1cc2cc[c]c(O)c2[nH]1 + [H] | 476
methoxy: COc1cc2cccc(O)c2[nH]1 | COc1cc2cc[c]c(O)c2[nH]1 + [H] | 476
acetamido: CC(=O)Nc1cc2cccc(O)c2[nH]1 | CC(=O)Nc1cc2cc[c]c(O)c2[nH]1 + [H] | 477
acetoxy: CC(=O)Oc1cc2cccc(O)c2[nH]1 | CC(=O)Oc1cc2cc[c]c(O)c2[nH]1 + [H] | 477
bromo: Oc1cccc2cc(Br)[nH]c12 | Oc1[c]ccc2cc(Br)[nH]c12 + [H] | 477
chloro: Oc1cccc2cc(Cl)[nH]c12 | Oc1[c]ccc2cc(Cl)[nH]c12 + [H] | 477
hydroxy: Oc1cc2cccc(O)c2[nH]1 | Oc1cc2cc[c]c(O)c2[nH]1 + [H] | 477
methylsulfonyl: CS(=O)(=O)c1cc2cccc(O)c2[nH]1 | CS(=O)(=O)c1cc2cc[c]c(O)c2[nH]1 + [H] | 477
fluoro: Oc1cccc2cc(F)[nH]c12 | Oc1[c]ccc2cc(F)[nH]c12 + [H] | 477
trifluoromethyl: Oc1cccc2cc(C(F)(F)F)[nH]c12 | Oc1[c]ccc2cc(C(F)(F)F)[nH]c12 + [H] | 477
nitro: O=[N+]([O-])c1cc2cccc(O)c2[nH]1 | O=[N+]([O-])c1cc2cc[c]c(O)c2[nH]1 + [H] | 477
cyano: N#Cc1cc2cccc(O)c2[nH]1 | N#Cc1cc2cc[c]c(O)c2[nH]1 + [H] | 477